**Bond lengths and angles, calculated (isolated molecules, atoms numbered as in the SMILES, hydrogens last)**

C=C[C@H](CN)O/C=C/C(C)C:

bond: length (Å)
- C1=C2: 1.331
- C2-C3: 1.497
- C3-C4: 1.527
- C4-N5: 1.452
- C3-O6: 1.425
- O6-C7: 1.361
- C7=C8: 1.334
- C8-C9: 1.501
- C9-C10: 1.527
- C9-C11: 1.528
- C1-H12: 1.083
- C1-H13: 1.080
- C2-H14: 1.084
- C3-H15: 1.096
- C4-H16: 1.090
- C4-H17: 1.091
- N5-H18: 1.012
- N5-H19: 1.012
- C7-H20: 1.082
- C8-H21: 1.083
- C9-H22: 1.094
- C10-H23: 1.090
- C10-H24: 1.089
- C10-H25: 1.092
- C11-H26: 1.092
- C11-H27: 1.090
- C11-H28: 1.089

angle: value (degrees)
- C1-C2-C3: 124.0
- C2-C3-C4: 111.1
- C2-C3-O6: 111.3
- C4-C3-O6: 105.4
- C3-C4-N5: 115.2
- C3-O6-C7: 117.6
- O6-C7-C8: 128.6
- C7-C8-C9: 122.2
- C8-C9-C10: 110.6
- C8-C9-C11: 110.7
- C10-C9-C11: 110.4

Br[C@H]1C[C@H]1[C@@H]1CO1:

bond: length (Å)
- Br1-C2: 1.910
- C2-C3: 1.492
- C3-C4: 1.512
- C4-C5: 1.482
- C5-C6: 1.461
- C6-O7: 1.431
- C4-C2: 1.499
- O7-C5: 1.428
- C2-H8: 1.077
- C3-H9: 1.080
- C3-H10: 1.079
- C4-H11: 1.082
- C5-H12: 1.084
- C6-H13: 1.083
- C6-H14: 1.082

angle: value (degrees)
- Br1-C2-C3: 119.6
- Br1-C2-C4: 120.8
- C3-C2-C4: 60.7
- C2-C3-C4: 59.9
- C3-C4-C5: 118.9
- C3-C4-C2: 59.4
- C5-C4-C2: 121.5
- C4-C5-C6: 120.6
- C4-C5-O7: 115.9
- C6-C5-O7: 59.4
- C5-C6-O7: 59.2
- C6-O7-C5: 61.5

Br[C@H]1C[C@@H]1[C@H]1CO1:

bond: length (Å)
- Br1-C2: 1.909
- C2-C3: 1.493
- C3-C4: 1.511
- C4-C5: 1.489
- C5-C6: 1.461
- C6-O7: 1.433
- C4-C2: 1.490
- O7-C5: 1.428
- C2-H8: 1.078
- C3-H9: 1.079
- C3-H10: 1.080
- C4-H11: 1.081
- C5-H12: 1.085
- C6-H13: 1.083
- C6-H14: 1.082

angle: value (degrees)
- Br1-C2-C3: 119.6
- Br1-C2-C4: 119.0
- C3-C2-C4: 60.8
- C2-C3-C4: 59.5
- C3-C4-C5: 119.6
- C3-C4-C2: 59.7
- C5-C4-C2: 118.9
- C4-C5-C6: 121.6
- C4-C5-O7: 115.6
- C6-C5-O7: 59.5
- C5-C6-O7: 59.1
- C6-O7-C5: 61.4

Br[C@H]1C[C@@H]1[C@@H]1CO1:

bond: length (Å)
- Br1-C2: 1.908
- C2-C3: 1.493
- C3-C4: 1.507
- C4-C5: 1.489
- C5-C6: 1.461
- C6-O7: 1.432
- C4-C2: 1.494
- O7-C5: 1.428
- C2-H8: 1.078
- C3-H9: 1.079
- C3-H10: 1.080
- C4-H11: 1.082
- C5-H12: 1.084
- C6-H13: 1.083
- C6-H14: 1.082

angle: value (degrees)
- Br1-C2-C3: 119.5
- Br1-C2-C4: 119.2
- C3-C2-C4: 60.6
- C2-C3-C4: 59.7
- C3-C4-C5: 120.0
- C3-C4-C2: 59.7
- C5-C4-C2: 118.4
- C4-C5-C6: 121.4
- C4-C5-O7: 115.7
- C6-C5-O7: 59.4
- C5-C6-O7: 59.1
- C6-O7-C5: 61.4